**Conformers, computed (isolated molecules, atoms numbered as in the SMILES, hydrogens last, machine-learned potential, ±0.1 kcal/mol)**

FC(F)(F)O[C@H]1SCC[C@@H]1SC1(OC(F)(F)F)CC1:

| conformer | shape | relative energy (kcal/mol) |
| --- | --- | --- |
| 1 | F1-C2-O5-C6 -63°; C2-O5-C6-S7 140°; C9-C10-S11-C12 170°; C10-S11-C12-O13 78°; S11-C12-O13-C14 64° | 0.00 |
| 2 | F1-C2-O5-C6 57°; C2-O5-C6-S7 142°; C9-C10-S11-C12 89°; C10-S11-C12-O13 -73°; S11-C12-O13-C14 -65° | 0.03 |
| 3 | F1-C2-O5-C6 58°; C2-O5-C6-S7 134°; C9-C10-S11-C12 -169°; C10-S11-C12-O13 -56°; S11-C12-O13-C14 -88° | 0.82 |
| 4 | F1-C2-O5-C6 64°; C2-O5-C6-S7 89°; C9-C10-S11-C12 88°; C10-S11-C12-O13 -70°; S11-C12-O13-C14 -66° | 1.11 |
| 5 | F1-C2-O5-C6 -63°; C2-O5-C6-S7 141°; C9-C10-S11-C12 95°; C10-S11-C12-O13 62°; S11-C12-O13-C14 88° | 1.35 |

C=C[C@H](O/C=C/C(F)(F)F)c1ccc(C#N)cc1:

| conformer | shape | relative energy (kcal/mol) |
| --- | --- | --- |
| 1 | C1-C2-C3-O4 -124°; C2-C3-O4-C5 165°; C3-O4-C5-C6 3°; C5-C6-C7-F8 -122°; C2-C3-C11-C12 -90° | 0.00 |
| 2 | C1-C2-C3-O4 -132°; C2-C3-O4-C5 76°; C3-O4-C5-C6 -1°; C5-C6-C7-F8 -122°; C2-C3-C11-C12 -88° | 0.57 |
| 3 | C1-C2-C3-O4 131°; C2-C3-O4-C5 168°; C3-O4-C5-C6 179°; C5-C6-C7-F8 -120°; C2-C3-C11-C12 -98° | 1.06 |
| 4 | C1-C2-C3-O4 0°; C2-C3-O4-C5 170°; C3-O4-C5-C6 171°; C5-C6-C7-F8 -120°; C2-C3-C11-C12 70° | 1.28 |
| 5 | C1-C2-C3-O4 5°; C2-C3-O4-C5 77°; C3-O4-C5-C6 -174°; C5-C6-C7-F8 0°; C2-C3-C11-C12 73° | 1.49 |

N#Cc1ccc(CNC(=O)Cc2cccs2)cc1:

| conformer | shape | relative energy (kcal/mol) |
| --- | --- | --- |
| 1 | C5-C6-C7-N8 -113°; C6-C7-N8-C9 -92°; C7-N8-C9-O10 -7°; N8-C9-C11-C12 -26°; C9-C11-C12-C13 101° | 0.00 |
| 2 | C5-C6-C7-N8 57°; C6-C7-N8-C9 -97°; C7-N8-C9-O10 -6°; N8-C9-C11-C12 -30°; C9-C11-C12-C13 101° | 0.06 |
| 3 | C5-C6-C7-N8 -118°; C6-C7-N8-C9 -95°; C7-N8-C9-O10 -1°; N8-C9-C11-C12 4°; C9-C11-C12-C13 -89° | 0.11 |
| 4 | C5-C6-C7-N8 54°; C6-C7-N8-C9 -96°; C7-N8-C9-O10 -17°; N8-C9-C11-C12 -83°; C9-C11-C12-C13 -77° | 0.81 |
| 5 | C5-C6-C7-N8 -102°; C6-C7-N8-C9 -87°; C7-N8-C9-O10 -16°; N8-C9-C11-C12 -69°; C9-C11-C12-C13 -69° | 1.00 |